Computed geometry and vibrations of CCO[C@@H]1CC[C@@]2(B(O)O)CSCN[C@]2(C#N)C1, C11H19BN2O3S (gas phase, Å, at the energy minimum):

Frequencies (harmonic, cm-1): 35, 50, 69, 97, 109, 116, 118, 150, 174, 187, 230, 245, 268, 288, 309, 312, 328, 363, 387, 398, 413, 422, 437, 487, 490, 504, 539, 550, 563, 592, 630, 669, 683, 707, 756, 766, 805, 808, 829, 877, 892, 900, 945, 981, 985, 1008, 1016, 1036, 1048, 1054, 1106, 1108, 1117, 1137, 1146, 1150, 1172, 1185, 1199, 1211, 1216, 1260, 1274, 1286, 1310, 1316, 1326, 1333, 1353, 1360, 1392, 1398, 1403, 1413, 1420, 1428, 1475, 1482, 1492, 1497, 1502, 1503, 1509, 1516, 1519, 2280, 3003, 3014, 3018, 3028, 3035, 3042, 3057, 3069, 3074, 3085, 3087, 3094, 3119, 3131, 3132, 3137, 3531, 3835, 3892
Zero-point energy: 812.2 kJ/mol
Entropy at 298.15 K (vibrations below 60 cm^-1 counted as 60): 563.4 J/(mol K)
Rotational constants (GHz): 0.666, 0.279, 0.240

37
CCO[C@@H]1CC[C@@]2(B(O)O)CSCN[C@]2(C#N)C1
C -0.89 -0.98 0.84
B -1.90 -1.68 -0.19
C 1.08 -1.14 -0.76
C 2.92 0.91 -2.36
H -2.75 0.90 0.10
H 3.45 0.11 -1.83
H -0.94 0.65 -1.46
H -2.16 1.40 2.92
N -2.15 1.22 0.85
C -2.77 0.97 2.13
H -0.20 2.07 -0.72
H -0.70 -0.90 3.01
H 4.45 2.38 -2.03
H 3.18 2.41 -0.82
O 1.51 0.75 -2.22
C 1.11 0.38 -0.91
H 3.12 0.79 -3.42
H 1.19 -1.16 1.40
C 0.53 -1.53 0.61
C -1.36 -1.34 2.25
H 0.53 -2.62 0.72
C 3.38 2.27 -1.88
H -1.36 -2.42 2.40
H 0.45 -1.55 -1.55
O -2.03 -3.04 -0.24
S -3.06 -0.79 2.54
C 0.04 1.13 1.73
C -0.85 0.57 0.68
H -3.21 -1.53 -1.60
H 2.08 -1.55 -0.90
O -2.65 -0.96 -1.07
H -3.75 1.45 2.15
C -0.26 0.98 -0.67
H -1.49 -3.51 0.38
H 2.87 3.06 -2.43
H 1.81 0.79 -0.18
N 0.76 1.53 2.54